# Isomers of C18H24N2O3S, calculated (isolated molecules, 298.15 K, ±1.4 kJ/mol)

| isomer | enthalpy above the lowest of these (kJ/mol) |
| --- | --- |
| C#Cc1cnc(S(=O)(=O)[C@@H]2CCC[C@@H]3C[C@@H](OCC)CC[C@H]32)cn1 | 0 |
| C#Cc1cnc(S(=O)(=O)[C@@H]2CCC[C@@H]3C[C@@H](OCC)CC[C@@H]32)cn1 | 5 |
| C#Cc1cnc(S(=O)(=O)[C@@H]2CCC[C@H]3C[C@@H](OCC)CC[C@H]32)cn1 | 13 |
| C#Cc1cnc(S(=O)(=O)[C@@H]2CCC[C@@H]3C[C@H](OCC)CC[C@@H]32)cn1 | 28 |